Computed electron affinities of radicals (isolated molecules, 298.15 K, machine-learned potential, ±0.8 kcal/mol):

{"radical": "CNC1CCC[C]1S(=O)(=O)Nc1cccnc1NC(=O)NC1CC1", "anion": "CNC1CCC[C-]1S(=O)(=O)Nc1cccnc1NC(=O)NC1CC1", "electron_affinity_kcal_per_mol": 49.4}
{"radical": "CNC1CCCC1S(=O)(=O)[N]c1cccnc1NC(=O)NC1CC1", "anion": "CNC1CCCC1S(=O)(=O)[N-]c1cccnc1NC(=O)NC1CC1", "electron_affinity_kcal_per_mol": 78.0}
{"radical": "CNC1CCCC1S(=O)(=O)Nc1cccnc1[N]C(=O)NC1CC1", "anion": "CNC1CCCC1S(=O)(=O)Nc1cccnc1[N-]C(=O)NC1CC1", "electron_affinity_kcal_per_mol": 77.7}
{"radical": "CNC1CCCC1S(=O)(=O)Nc1cccnc1NC(=O)[N]C1CC1", "anion": "CNC1CCCC1S(=O)(=O)Nc1cccnc1NC(=O)[N-]C1CC1", "electron_affinity_kcal_per_mol": 70.9}